Enthalpies of isomers, calculated (gas phase, 298.15 K):

C18H24FN (±0.013 eV):

| isomer | enthalpy above the lowest of these (eV) |
| --- | --- |
| F[C@@H]1CC[C@H](/C=C/[C@H]2CCCc3cnccc3CC2)C1 | 0.000 |
| F[C@@H]1CC[C@@H](/C=C/[C@@H]2CCCc3cnccc3CC2)C1 | 0.061 |
| F[C@@H]1CC[C@@H](/C=C\[C@H]2CCCc3cnccc3CC2)C1 | 0.206 |
| F[C@@H]1CC[C@@H](/C=C\[C@@H]2CCCc3cnccc3CC2)C1 | 0.218 |

C12H20O3 (±0.03 eV):

| isomer | enthalpy above the lowest of these (eV) |
| --- | --- |
| CC(=O)O[C@@H]1C[C@H](C(C)(C)C)CCC1=O | 0.000 |
| COC(=O)[C@@H]1CO[C@@H]2CCCCCC[C@H]21 | 0.851 |
| C[C@@H]1C[C@@H](O)[C@H]2CCO[C@@H]3CCOC[C@]123 | 1.287 |
| C=C[C@@H](OC/C=C/C(C)(C)C)C(=O)OC | 2.102 |

C7H14O3S (±0.009 eV):

| isomer | enthalpy above the lowest of these (eV) |
| --- | --- |
| CCC[C@@H](OC(C)=O)[S@@](C)=O | 0.000 |
| CCC[C@@H](OC(C)=O)[S@](C)=O | 0.001 |

C5H10ClNO (±0.008 eV):

| isomer | enthalpy above the lowest of these (eV) |
| --- | --- |
| NC/C=C/OCCCl | 0.000 |
| NC/C=C\OCCCl | 0.068 |

C4H6BrF3O2 (±0.02 eV):

| isomer | enthalpy above the lowest of these (eV) |
| --- | --- |
| OC[C@@H](CBr)OC(F)(F)F | 0.000 |
| OC[C@@H](Br)COC(F)(F)F | 0.005 |
| OCC[C@@H](Br)OC(F)(F)F | 0.063 |
| FC(F)(F)COCOCBr | 0.643 |

C9H7N5O2 (±0.011 eV):

| isomer | enthalpy above the lowest of these (eV) |
| --- | --- |
| CC(=O)c1nc2nncnc2cc1/C=N/O | 0.000 |
| CC(=O)c1nc2nncnc2cc1/C=N\O | 0.093 |

C10H14N2 (±0.02 eV):

| isomer | enthalpy above the lowest of these (eV) |
| --- | --- |
| N[C@@H]1CCN(c2ccccc2)C1 | 0.000 |
| NC/C=C/c1cccc(CN)c1 | 0.393 |
| NN1CC[C@@H](c2ccccc2)C1 | 0.841 |

C14H21NO2 (±0.012 eV):

| isomer | enthalpy above the lowest of these (eV) |
| --- | --- |
| C[C@@H]1CC[C@@H](C(=O)NC(=O)[C@@H]2CC[C@@H]3C[C@@H]32)C1 | 0.000 |
| C[C@@H]1CC[C@H](C(=O)NC(=O)[C@@H]2CC[C@@H]3C[C@@H]32)C1 | 0.011 |
| C[C@@H]1CC[C@@H](C(=O)NC(=O)[C@@H]2CC[C@H]3C[C@H]32)C1 | 0.017 |